**Geometry (calculated, gas phase, Å, at the energy minimum)**

**CO/C(C[N+](=O)[O-])=N\CN(C)C, C6H13N3O3**

25
C6H13N3O3
C 1.1659 2.8604 0.9211
O 0.6221 1.5429 0.9693
C 0.6183 0.7649 -0.1412
C 1.3747 1.2017 -1.3599
N 0.7746 2.4153 -2.0098
O -0.4149 2.6190 -1.8373
O 1.5242 3.1001 -2.6856
N 0.0494 -0.3621 -0.1576
C -0.6410 -0.7881 1.0624
N -1.2383 -2.0902 0.9376
C -0.2438 -3.1234 0.7097
C -2.2668 -2.1198 -0.0879
H 0.5214 3.5247 0.3493
H 2.1741 2.8664 0.5091
H 1.2072 3.1953 1.9514
H 2.4153 1.4493 -1.1746
H 1.3068 0.4063 -2.0947
H 0.0671 -0.8053 1.8937
H -1.4216 -0.0637 1.3035
H 0.4990 -3.0943 1.5062
H 0.2714 -3.0099 -0.2527
H -0.7299 -4.0977 0.7301
H -2.7534 -3.0940 -0.0766
H -1.8662 -1.9392 -1.0931
H -3.0158 -1.3587 0.1274

Rotational constants (GHz): 1.776, 0.453, 0.415

**C=CCCC(=O)/C=C(/C)O, C8H12O2**

22
C8H12O2
C 2.6554 1.6240 2.4335
C 1.6381 0.8437 2.0711
C 1.7969 -0.5415 1.5251
C 1.2691 -0.6662 0.0996
C -0.2323 -0.5345 -0.0071
O -0.9401 -0.6106 1.0074
C -0.8019 -0.3443 -1.3200
C -2.1490 -0.2397 -1.4872
C -2.8140 -0.0344 -2.8023
O -2.9976 -0.3090 -0.4714
H 2.4921 2.6210 2.8160
H 3.6794 1.2799 2.3628
H 0.6224 1.2115 2.1591
H 1.2558 -1.2471 2.1568
H 2.8514 -0.8190 1.5408
H 1.5253 -1.6448 -0.3173
H 1.7319 0.0757 -0.5543
H -0.1548 -0.2763 -2.1799
H -2.0873 0.0045 -3.6078
H -3.5173 -0.8456 -2.9843
H -3.3821 0.8945 -2.7799
H -2.4412 -0.4417 0.3393

Rotational constants (GHz): 3.367, 0.557, 0.540

**CN[C@]1(Cl)C[C@H](/C=C(\OC)[C@@H]2CCNCOC2)[C@@H](C(F)F)O1, C14H23ClF2N2O3**

45
C14H23ClF2N2O3
C 0.6825 -1.5293 4.1613
N -0.7080 -1.9773 4.2148
C -1.5552 -1.4022 3.2317
Cl -3.2548 -1.9224 3.6755
C -1.2844 -1.8087 1.7967
C -1.9585 -0.6944 0.9913
C -1.3844 -0.4566 -0.3751
C -0.1266 -0.0687 -0.6217
O 0.7285 0.0479 0.4519
C 1.5651 1.1941 0.4804
C 0.4061 0.1290 -2.0194
C 1.6605 -0.7361 -2.2509
C 2.6226 -0.2352 -3.3287
N 2.0296 0.1891 -4.5868
C 1.4958 1.5138 -4.6106
O 0.3340 1.7603 -3.8295
C 0.5317 1.6063 -2.4377
C -1.8539 0.5095 1.9514
C -3.1545 1.2710 2.0618
F -2.9816 2.3791 2.8219
F -3.5213 1.6905 0.8195
O -1.5086 -0.0007 3.2367
H 1.1572 -1.8970 3.2546
H 1.2044 -1.9676 5.0079
H 0.7879 -0.4433 4.1969
H -1.1029 -1.8032 5.1286
H -0.2099 -1.7877 1.6305
H -1.6699 -2.7990 1.5781
H -3.0142 -0.9461 0.8799
H -2.0240 -0.6298 -1.2285
H 2.0671 1.1775 1.4431
H 0.9777 2.1104 0.3948
H 2.3134 1.1685 -0.3126
H -0.3882 -0.2375 -2.6713
H 2.2219 -0.8358 -1.3193
H 1.3280 -1.7450 -2.5046
H 3.1940 0.6165 -2.9529
H 3.3496 -1.0234 -3.5307
H 1.3692 -0.4851 -4.9478
H 2.2901 2.1946 -4.2869
H 1.1973 1.7613 -5.6254
H 1.4905 2.0488 -2.1477
H -0.2643 2.1751 -1.9574
H -1.0769 1.2087 1.6465
H -3.9628 0.6798 2.4896

Rotational constants (GHz): 0.465, 0.129, 0.115